**Bond dissociation enthalpy by substituent (calculated, gas phase, 298.15 K, ±1.9 kJ/mol)**

substituent,molecule,product,bond dissociation enthalpy (kJ/mol)
phenyl,NC(CBr)Cc1ccccc1,N[CH]CBr + [CH2]c1ccccc1,277
formyl,NC(CBr)CC=O,N[CH]CBr + [CH2]C=O,297
mercapto,NC(CS)CBr,N[CH]CBr + [CH2]S,302
carboxy,NC(CBr)CC(=O)O,N[CH]CBr + [CH2]C(=O)O,312
methoxy,COCC(N)CBr,[CH2]OC + N[CH]CBr,314
tert-butyl,CC(C)(C)CC(N)CBr,[CH2]C(C)(C)C + N[CH]CBr,315
carbamoyl,NC(=O)CC(N)CBr,[CH2]C(N)=O + N[CH]CBr,318
hydroxy,NC(CO)CBr,N[CH]CBr + [CH2]O,319
chloro,NC(CCl)CBr,N[CH]CBr + [CH2]Cl,321
H,CC(N)CBr,[CH3] + N[CH]CBr,326
hydroxymethyl,NC(CBr)CCO,N[CH]CBr + [CH2]CO,331
methylsulfonyl,CS(=O)(=O)CC(N)CBr,[CH2]S(C)(=O)=O + N[CH]CBr,338

substituent,molecule,product,bond dissociation enthalpy (kJ/mol)
carbamoyl,CC(=O)Oc1cccc(NCC(N)=O)c1,CC(=O)Oc1c[c]ccc1 + [NH]CC(N)=O,421
ethyl,CCCNc1cccc(OC(C)=O)c1,CCC[NH] + CC(=O)Oc1c[c]ccc1,423
vinyl,C=CCNc1cccc(OC(C)=O)c1,C=CC[NH] + CC(=O)Oc1c[c]ccc1,424
carboxy,CC(=O)Oc1cccc(NCC(=O)O)c1,CC(=O)Oc1c[c]ccc1 + [NH]CC(=O)O,424
cyclopropyl,CC(=O)Oc1cccc(NCC2CC2)c1,CC(=O)Oc1c[c]ccc1 + [NH]CC1CC1,425
dimethylamino,CC(=O)Oc1cccc(NCN(C)C)c1,CC(=O)Oc1c[c]ccc1 + CN(C)C[NH],427
acetyl,CC(=O)CNc1cccc(OC(C)=O)c1,CC(=O)C[NH] + CC(=O)Oc1c[c]ccc1,427
nitro,CC(=O)Oc1cccc(NC[N+](=O)[O-])c1,CC(=O)Oc1c[c]ccc1 + [NH]C[N+](=O)[O-],427
methoxy,COCNc1cccc(OC(C)=O)c1,COC[NH] + CC(=O)Oc1c[c]ccc1,428
chloro,CC(=O)Oc1cccc(NCCl)c1,CC(=O)Oc1c[c]ccc1 + [NH]CCl,432
bromo,CC(=O)Oc1cccc(NCBr)c1,CC(=O)Oc1c[c]ccc1 + [NH]CBr,436
acetamido,CC(=O)NCNc1cccc(OC(C)=O)c1,CC(=O)NC[NH] + CC(=O)Oc1c[c]ccc1,439

substituent,molecule,product,bond dissociation enthalpy (kJ/mol)
methoxy,COC1CCNCC1,COC1CC[N]CC1 + [H],396
methylthio,CSC1CCNCC1,CSC1CC[N]CC1 + [H],398
ethynyl,C#CC1CCNCC1,C#CC1CC[N]CC1 + [H],398
amino,NC1CCNCC1,NC1CC[N]CC1 + [H],398
aminomethyl,NCC1CCNCC1,NCC1CC[N]CC1 + [H],398
dimethylamino,CN(C)C1CCNCC1,CN(C)C1CC[N]CC1 + [H],398
vinyl,C=CC1CCNCC1,C=CC1CC[N]CC1 + [H],399
fluoro,FC1CCNCC1,FC1CC[N]CC1 + [H],399
acetoxy,CC(=O)OC1CCNCC1,CC(=O)OC1CC[N]CC1 + [H],400
mercapto,SC1CCNCC1,SC1CC[N]CC1 + [H],400
formyl,O=CC1CCNCC1,O=CC1CC[N]CC1 + [H],401
cyano,N#CC1CCNCC1,N#CC1CC[N]CC1 + [H],401